Computed positions (Å), relaxed molecules. Atoms in the order of the SMILES, hydrogens last

atom x y z
N1 -1.767 2.850 -1.080
C2 -1.388 1.765 -1.190
C3 -0.937 0.371 -1.313
N4 -0.466 -0.161 -0.060
C5 0.854 -0.399 0.135
O6 1.714 -0.243 -0.709
C7 1.222 -0.904 1.511
F8 0.112 -1.018 2.331
H9 -1.758 -0.227 -1.705
H10 -0.106 0.326 -2.014
H11 -1.092 -0.272 0.717
H12 1.923 -0.206 1.963
H13 1.689 -1.881 1.413

Bonds of each atom but hydrogen, with their lengths:
N1: C2 1.155
C2: N1 1.155, C3 1.470
C3: C2 1.470, N4 1.440, H9 1.089, H10 1.088
N4: C3 1.440, C5 1.355, H11 1.004
C5: N4 1.355, O6 1.215, C7 1.511
O6: C5 1.215
C7: C5 1.511, F8 1.385, H12 1.088, H13 1.087
F8: C7 1.385

Double bond: C5=O6
Triple bond: N1#C2

SMILES: N#CCNC(=O)CF

---

atom x y z
N1 -3.204 -4.352 -2.764
C2 -2.486 -3.331 -2.131
C3 -1.760 -3.590 -0.966
C4 -0.995 -2.599 -0.371
C5 -0.931 -1.308 -0.908
C6 -0.157 -0.215 -0.308
C7 0.335 -0.233 0.939
O8 1.057 0.736 1.555
C9 1.283 1.914 0.794
C10 2.049 2.876 1.612
C11 3.339 3.294 1.577
C12 3.481 4.252 2.631
C13 2.263 4.337 3.220
O14 1.376 3.510 2.612
C15 -1.650 -1.067 -2.081
C16 -2.415 -2.056 -2.686
H17 -3.530 -5.071 -2.139
H18 -3.951 -4.022 -3.352
H19 -1.782 -4.582 -0.534
H20 -0.431 -2.847 0.517
H21 -0.015 0.655 -0.934
H22 0.189 -1.069 1.608
H23 0.321 2.344 0.499
H24 1.852 1.675 -0.108
H25 4.094 2.956 0.888
H26 4.364 4.796 2.910
H27 1.882 4.911 4.043
H28 -1.616 -0.081 -2.527
H29 -2.957 -1.835 -3.597

Bonds of each atom but hydrogen, with their lengths:
N1: C2 1.400, H17 1.007, H18 1.006
C2: N1 1.400, C3 1.397, C16 1.392
C3: C2 1.397, C4 1.386, H19 1.082
C4: C3 1.386, C5 1.400, H20 1.081
C5: C4 1.400, C6 1.468, C15 1.397
C6: C5 1.468, C7 1.341, H21 1.081
C7: C6 1.341, O8 1.356, H22 1.081
O8: C7 1.356, C9 1.421
C9: O8 1.421, C10 1.477, H23 1.094, H24 1.093
C10: C9 1.477, C11 1.356, O14 1.362
C11: C10 1.356, C12 1.431, H25 1.077
C12: C11 1.431, C13 1.356, H26 1.074
C13: C12 1.356, O14 1.357, H27 1.073
O14: C10 1.362, C13 1.357
C15: C5 1.397, C16 1.389, H28 1.083
C16: C2 1.392, C15 1.389, H29 1.083

Double bond: C6=C7
Aromatic bonds: C2:C3, C2:C16, C3:C4, C4:C5, C5:C15, C10:C11, C10:O14, C11:C12, C12:C13, C13:O14, C15:C16

SMILES: Nc1ccc(/C=C/OCc2ccco2)cc1